Bond lengths and angles of C=CC[C@H](CC=O)c1ccc(N)cc1, calculated (gas phase, atoms numbered as in the SMILES, hydrogens last)

bond: length (Å)
C1=C2: 1.333
C2-C3: 1.496
C3-C4: 1.546
C4-C5: 1.523
C5-C6: 1.503
C6=O7: 1.208
C4-C8: 1.511
C8:C9: 1.395
C9:C10: 1.388
C10:C11: 1.396
C11-N12: 1.398
C11:C13: 1.394
C13:C14: 1.390
C14:C8: 1.395

angle: value (degrees)
C1-C2-C3: 124.1
C2-C3-C4: 113.6
C3-C4-C5: 111.3
C3-C4-C8: 111.4
C5-C4-C8: 112.8
C4-C5-C6: 114.3
C5-C6-O7: 125.1
C4-C8-C9: 119.6
C4-C8-C14: 123.0
C9-C8-C14: 117.4
C8-C9-C10: 121.7
C9-C10-C11: 120.4
C10-C11-N12: 120.7
C10-C11-C13: 118.4